Bonds broken and formed (calculated, isolated molecules, 298.15 K, bond dissociation enthalpies in kcal/mol, from a machine-learned potential, ±0.6 kcal/mol):

CC(C)(C)CNS(=O)(=O)CC1CC1 + CCl → C + CC(C)(C)CNS(=O)(=O)CC1(Cl)CC1; broken H-C in CC(C)(C)CNS(=O)(=O)CC1CC1 107.8, C-Cl in CCl 83.6; formed H-C in C 104.7, C-Cl in CC(C)(C)CNS(=O)(=O)CC1(Cl)CC1 91.6; ΔH 191.4 - 196.3 = -4.9 kcal/mol

CC(=O)NN1CCOC(C=O)C1 + N → NC=O + CC(=O)NN1CCOCC1; broken C-C in CC(=O)NN1CCOC(C=O)C1 80.6, N-H in N 107.2; formed C-N in NC=O 99.4, C-H in CC(=O)NN1CCOCC1 98.1; ΔH 187.8 - 197.5 = -9.7 kcal/mol

COC(=O)CC#CCS(C)(=O)=O + F → CS(=O)(=O)CC#CF + COC(C)=O; broken C-C in COC(=O)CC#CCS(C)(=O)=O 121.9, F-H in F 136.3; formed C-F in CS(=O)(=O)CC#CF 129.4, C-H in COC(C)=O 98.5; ΔH 258.2 - 227.9 = 30.3 kcal/mol